# Tautomeric equilibria (calculated, isolated molecules, 298.15 K, ±0.03 eV)

tautomer A	tautomer B	ΔH (A to B) (eV)	ΔG (A to B) (eV)
O=C(Nc1ccc([N+](=O)[O-])cc1)NC1CO1	O=[N+]([O-])c1ccc(NC(O)=NC2CO2)cc1	0.423	0.445
O=C(Nc1ccc([N+](=O)[O-])cc1)NC1CO1	O=[N+]([O-])c1ccc(N=C(O)NC2CO2)cc1	0.582	0.579